# Computed conformers (isolated molecules, atoms numbered as in the SMILES, hydrogens last, machine-learned potential, ±0.1 kcal/mol)

## COC(=O)[C@H]1C[C@@H](C(N)=O)CO1

conformer: shape | relative energy (kcal/mol)
- 1: C1-O2-C3-O4 1°; O2-C3-C5-C6 91°; C6-C7-C8-N9 63°; C7-C8-N9-H20 -176°; hydrogen bond N9-H···O4 2.16 Å | 0.00
- 2: C1-O2-C3-O4 -2°; O2-C3-C5-C6 149°; C6-C7-C8-N9 48°; C7-C8-N9-H20 174°; hydrogen bond N9-H···O4 2.00 Å | 0.14
- 3: C1-O2-C3-O4 0°; O2-C3-C5-C6 -92°; C6-C7-C8-N9 68°; C7-C8-N9-H20 -2°; hydrogen bond N9-H···O12 2.21 Å | 1.35
- 4: C1-O2-C3-O4 7°; O2-C3-C5-C6 73°; C6-C7-C8-N9 -177°; C7-C8-N9-H20 -11° | 1.49
- 5: C1-O2-C3-O4 -6°; O2-C3-C5-C6 -110°; C6-C7-C8-N9 -153°; C7-C8-N9-H20 11° | 2.13

## OOC/C=C/c1ccccc1

- 1: H12-O1-O2-C3 -88°; O1-O2-C3-C4 72°; O2-C3-C4-C5 -114°; C4-C5-C6-C7 10° | 0.00
- 2: H12-O1-O2-C3 -117°; O1-O2-C3-C4 -172°; O2-C3-C4-C5 -119°; C4-C5-C6-C7 9° | 0.90
- 3: H12-O1-O2-C3 114°; O1-O2-C3-C4 -70°; O2-C3-C4-C5 -112°; C4-C5-C6-C7 -168° | 1.05
- 4: H12-O1-O2-C3 84°; O1-O2-C3-C4 -74°; O2-C3-C4-C5 -17°; C4-C5-C6-C7 -14° | 1.06
- 5: H12-O1-O2-C3 121°; O1-O2-C3-C4 -176°; O2-C3-C4-C5 -115°; C4-C5-C6-C7 12° | 1.12

## O=CC(=S)CC1CC1

- 1: O1-C2-C3-S4 -175°; C2-C3-C5-C6 90°; C3-C5-C6-C7 -152° | 0.00
- 2: O1-C2-C3-S4 179°; C2-C3-C5-C6 -76°; C3-C5-C6-C7 -148° | 0.08
- 3: O1-C2-C3-S4 178°; C2-C3-C5-C6 175°; C3-C5-C6-C7 -155° | 0.36
- 4: O1-C2-C3-S4 173°; C2-C3-C5-C6 -89°; C3-C5-C6-C7 22° | 1.92

## COC(=O)CNS(=O)(=O)c1cccc(CO)c1

- 1: C1-O2-C3-O4 -1°; O2-C3-C5-N6 -161°; C3-C5-N6-S7 93°; C5-N6-S7-O8 -172°; N6-S7-C10-C11 105° | 0.00
- 2: C1-O2-C3-O4 -1°; O2-C3-C5-N6 -158°; C3-C5-N6-S7 89°; C5-N6-S7-O8 53°; N6-S7-C10-C11 -87° | 0.54
- 3: C1-O2-C3-O4 4°; O2-C3-C5-N6 24°; C3-C5-N6-S7 85°; C5-N6-S7-O8 51°; N6-S7-C10-C11 94° | 1.52
- 4: C1-O2-C3-O4 -1°; O2-C3-C5-N6 167°; C3-C5-N6-S7 158°; C5-N6-S7-O8 48°; N6-S7-C10-C11 -87° | 2.43
- 5: C1-O2-C3-O4 1°; O2-C3-C5-N6 159°; C3-C5-N6-S7 -82°; C5-N6-S7-O8 159°; N6-S7-C10-C11 -66° | 3.13

## C[C@H](C/C=N/O)c1c[nH]cn1

- 1: C1-C2-C3-C4 -180°; C2-C3-C4-N5 -112°; C4-N5-O6-H19 179°; C1-C2-C7-C8 -116° | 0.00
- 2: C1-C2-C3-C4 -64°; C2-C3-C4-N5 116°; C4-N5-O6-H19 -178°; C1-C2-C7-C8 3° | 0.11
- 3: C1-C2-C3-C4 67°; C2-C3-C4-N5 -115°; C4-N5-O6-H19 180°; C1-C2-C7-C8 3° | 0.32
- 4: C1-C2-C3-C4 173°; C2-C3-C4-N5 122°; C4-N5-O6-H19 -180°; C1-C2-C7-C8 -126° | 0.88
- 5: C1-C2-C3-C4 -54°; C2-C3-C4-N5 121°; C4-N5-O6-H19 179°; C1-C2-C7-C8 -119° | 1.10

## CN(C)c1cccc(C(=O)O)n1

- 1: C1-N2-C4-C5 14°; C7-C8-C9-O10 1°; C8-C9-O11-H22 0°; hydrogen bond O11-H···N12 1.95 Å | 0.00
- 2: C1-N2-C4-C5 -15°; C7-C8-C9-O10 -2°; C8-C9-O11-H22 180° | 3.49